Computed reaction enthalpies from bond strengths (gas phase, 298.15 K, bond dissociation enthalpies in kcal/mol, ±0.5 kcal/mol)

C#CCC(C)CCO + hydrogen bromide, Br -> C#CCC(Br)CCO + methane, C
Broken: C-C in C#CCC(C)CCO 88.8, Br-H in hydrogen bromide, Br 87.2
Formed: C-Br in C#CCC(Br)CCO 71.2, C-H in methane, C 104.7
ΔH = 176.0 - 175.9 = 0.1 kcal/mol

Nc1ncccc1C=O + hydrogen bromide, Br -> Nc1ncccc1Br + formaldehyde, C=O
Broken: C-C in Nc1ncccc1C=O 103.9, Br-H in hydrogen bromide, Br 87.2
Formed: C-Br in Nc1ncccc1Br 82.9, C-H in formaldehyde, C=O 88.1
ΔH = 191.1 - 171.0 = 20.1 kcal/mol

O=C(O)c1ncncn1 + hydrogen, [H][H] -> O=Cc1ncncn1 + water, O
Broken: C-O in O=C(O)c1ncncn1 108.5, H-H in hydrogen, [H][H] 104.1
Formed: C-H in O=Cc1ncncn1 90.7, O-H in water, O 118.6
ΔH = 212.6 - 209.3 = 3.3 kcal/mol

CSCC=CC(=O)CC(C)C + hydrogen chloride, Cl -> CC(C)CC(=O)C=CCCl + methanethiol, CS
Broken: C-S in CSCC=CC(=O)CC(C)C 56.6, Cl-H in hydrogen chloride, Cl 103.0
Formed: C-Cl in CC(C)CC(=O)C=CCCl 66.1, S-H in methanethiol, CS 86.1
ΔH = 159.6 - 152.2 = 7.4 kcal/mol